Geometry (calculated, gas phase, Å, at the energy minimum)

22
C5H12N2O3
H -2.350 -0.226 -1.208
C -0.842 -0.666 -0.121
H 0.081 0.213 1.626
H 3.609 1.208 -1.018
N -1.567 -2.250 1.578
N 0.264 -1.572 -0.303
H 0.632 2.421 0.536
H 2.267 1.924 -1.941
H 2.803 2.675 -0.422
H -1.304 1.100 0.983
C 2.656 1.723 -0.939
O 1.782 0.887 -0.214
O -3.138 -1.067 0.437
C 0.513 1.495 -0.038
C -1.974 -1.367 0.651
H -0.606 -2.542 1.556
H 0.049 -2.208 -1.060
O -1.391 -0.241 -1.352
H 1.093 -1.046 -0.550
H -2.256 -2.755 2.104
C -0.402 0.550 0.708
H 0.081 1.746 -1.011

Structure: COCC[C@](N)(O)C(N)=O

21
C9H7BrN2O2
H 1.010 -1.860 -4.682
C -0.075 1.180 2.554
N -0.767 -0.528 -0.559
C 1.627 -1.315 -3.978
H 1.965 -0.375 -4.405
H -3.167 -0.652 0.932
C 0.483 -0.169 -0.707
C -0.013 0.602 1.287
H 0.762 1.684 3.013
C 1.373 -0.408 -1.862
C -2.404 0.416 2.636
O 2.519 -0.019 -1.867
H 1.936 0.859 0.410
H -3.323 0.367 3.201
Br -1.474 1.819 4.923
C -1.291 1.067 3.199
H 2.490 -1.905 -3.681
N 0.995 0.511 0.363
O 0.783 -1.069 -2.845
C -1.107 -0.055 0.693
C -2.322 -0.149 1.378

Structure: COC(=O)c1nc2ccc(Br)cc2[nH]1

26
C9H11NO4S
O 1.705 0.590 3.149
H -0.957 0.679 2.258
C -0.175 -0.864 0.023
H 1.833 -2.162 2.276
H 0.086 1.921 -4.543
C 0.908 -1.630 2.056
C -0.032 -0.096 -1.250
H -3.047 1.292 -3.133
H 1.726 -0.362 0.608
C 1.197 0.165 -1.851
H 2.117 -0.216 -1.431
H -0.966 0.942 4.025
C 1.236 0.891 -3.038
S 0.758 -0.459 3.407
O -1.237 -1.355 0.369
C 0.069 1.355 -3.623
H 2.186 1.089 -3.514
H -1.591 -0.593 3.346
C -1.157 1.082 -3.021
H -2.153 0.123 -1.362
C -1.210 0.356 -1.840
H 0.063 -2.313 2.091
C -0.866 0.206 3.231
O -2.274 1.555 -3.638
N 0.956 -0.985 0.781
O 0.823 -1.211 4.624

Structure: CS(=O)(=O)CNC(=O)c1cccc(O)c1

30
C10H12N6OSi
C -0.759 -0.086 -0.232
C -4.620 3.120 -2.255
C -0.680 -2.207 0.279
H 2.799 0.513 -0.870
H 1.814 1.151 2.067
N -1.895 -1.861 -0.207
H 2.221 -3.456 0.546
H 1.426 -0.195 3.149
N -2.711 1.898 -1.340
H 1.675 -3.102 2.192
C 3.016 -0.502 -0.542
H 3.347 -2.809 1.733
H 4.060 -0.542 -0.225
C -3.280 3.044 -1.781
O 0.683 1.754 -0.157
N -2.428 4.049 -1.708
Si 1.903 -1.006 0.862
C 2.316 -2.756 1.379
H -2.699 -2.448 -0.340
H -0.474 -3.219 0.580
N -1.267 3.547 -1.204
H 3.100 0.115 2.692
C -0.421 1.338 -0.437
C -1.450 2.259 -0.988
C 2.071 0.126 2.329
H -3.080 0.959 -1.259
N -5.714 3.140 -2.631
H 2.901 -1.174 -1.393
C 0.117 -1.078 0.287
N -1.971 -0.570 -0.527

Structure: C[Si](C)(C)c1c[nH]nc1C(=O)c1nnc(C#N)[nH]1